Conformers of CN(CC(F)(F)F)C(=O)C[C@@H]1CO1 (computed, isolated molecules, atoms numbered as in the SMILES, hydrogens last, ±0.004 eV):

conformer,shape,ΔE (eV)
1,C1-N2-C3-C4 82°; N2-C3-C4-F5 -180°; C1-N2-C8-O9 2°; N2-C8-C10-C11 -86°; C8-C10-C11-C12 155°,0.000
2,C1-N2-C3-C4 77°; N2-C3-C4-F5 58°; C1-N2-C8-O9 175°; N2-C8-C10-C11 94°; C8-C10-C11-C12 27°,0.006
3,C1-N2-C3-C4 -76°; N2-C3-C4-F5 -55°; C1-N2-C8-O9 175°; N2-C8-C10-C11 86°; C8-C10-C11-C12 22°,0.021
4,C1-N2-C3-C4 -74°; N2-C3-C4-F5 -56°; C1-N2-C8-O9 178°; N2-C8-C10-C11 174°; C8-C10-C11-C12 -95°,0.035
5,C1-N2-C3-C4 73°; N2-C3-C4-F5 57°; C1-N2-C8-O9 -178°; N2-C8-C10-C11 -178°; C8-C10-C11-C12 -97°,0.039